Enthalpies of isomers (computed, gas phase, 298.15 K):

C12H12F3N (±1.1 kJ/mol):

isomer: ΔH relative to the lowest isomer listed (kJ/mol)
NC/C=C/C=C/c1ccc(C(F)(F)F)cc1: 0
NC/C=C\C=C\c1ccc(C(F)(F)F)cc1: 7
NC/C=C/C=C\c1ccc(C(F)(F)F)cc1: 9
NC/C=C\C=C/c1ccc(C(F)(F)F)cc1: 17

C10H13N (±2 kJ/mol):

N/C=C\CCc1ccccc1: 0
N#CC/C=C/C=C/C1CCC1: 153
N#C/C(=C\C1CCC1)C1CC1: 188
C#CCC(C)(C)C#CN1CC1: 431

C7H18O3SSi (±0.9 kJ/mol):

C[S@](=O)[C@@H](O)[C@H](O)C[Si](C)(C)C: 0
C[S@](=O)[C@@H](O)[C@@H](O)C[Si](C)(C)C: 3
C[S@](=O)[C@H](O)[C@@H](O)C[Si](C)(C)C: 6
C[S@](=O)[C@H](O)[C@H](O)C[Si](C)(C)C: 13

C8H11NO2S (±2 kJ/mol):

CC(=O)Oc1ccc(N(C)C)s1: 0
C=C(C)c1ccc(S(C)(=O)=O)[nH]1: 8
CC(=O)Cc1ccc([S@](C)=O)[nH]1: 18
CC(C)(C)c1ccc([N+](=O)[O-])s1: 189

C9H10ClNO (±0.9 kJ/mol):

Cc1c(Cl)ccc(/C=N/O)c1C: 0
Cc1c(Cl)ccc(/C=N\O)c1C: 7

C10H22N2Si (±1 kJ/mol):

C[Si](C)(C)[C@H]1CCN[C@H]2CC[C@@]12N: 0
C[Si](C)(C)[C@H]1CCN[C@@H]2CC[C@@]21N: 6
C[Si](C)(C)[C@H]1CCN[C@H]2CC[C@]12N: 27
C[Si](C)(C)[C@H]1CCN[C@@H]2CC[C@]21N: 53

C14H18F4N4O (±1.4 kJ/mol):

F[C@H]1C[C@H]2CC[C@H](N[C@@H](OC(F)(F)F)c3cccnn3)C[C@H]2N1: 0
F[C@H]1C[C@H]2CC[C@H](N[C@H](OC(F)(F)F)c3cccnn3)C[C@@H]2N1: 1
F[C@H]1C[C@H]2CC[C@@H](N[C@@H](OC(F)(F)F)c3cccnn3)C[C@H]2N1: 15
F[C@H]1C[C@H]2CC[C@@H](N[C@H](OC(F)(F)F)c3cccnn3)C[C@@H]2N1: 15

C10H12O2S (±1 kJ/mol):

C[S@](=O)[C@@H]1C[C@H]1/C=C/c1ccco1: 0
C[S@](=O)[C@@H]1C[C@H]1/C=C\c1ccco1: 3
C[S@](=O)[C@H]1C[C@@H]1/C=C\c1ccco1: 8
C[S@](=O)[C@H]1C[C@H]1/C=C\c1ccco1: 14